Conformers of O=C(Oc1cnco1)[C@H]1CCC[C@@H]1B(O)O, computed (isolated molecules, atoms numbered as in the SMILES, hydrogens last, from a machine-learned potential, ±0.1 kcal/mol)

conformer,shape,energy above the lowest (kcal/mol)
1,O1-C2-O3-C4 0°; C2-O3-C4-C5 2°; O1-C2-C9-C10 0°; C12-C13-B14-O15 106°; C13-B14-O15-H27 4°,0.00
2,O1-C2-O3-C4 0°; C2-O3-C4-C5 1°; O1-C2-C9-C10 -121°; C12-C13-B14-O15 -2°; C13-B14-O15-H27 1°; hydrogen bond O16-H···O1 1.98 Å,0.04
3,O1-C2-O3-C4 -1°; C2-O3-C4-C5 6°; O1-C2-C9-C10 -67°; C12-C13-B14-O15 -77°; C13-B14-O15-H27 178°,0.21
4,O1-C2-O3-C4 3°; C2-O3-C4-C5 -3°; O1-C2-C9-C10 125°; C12-C13-B14-O15 -25°; C13-B14-O15-H27 -176°,3.07
5,O1-C2-O3-C4 2°; C2-O3-C4-C5 -2°; O1-C2-C9-C10 117°; C12-C13-B14-O15 -12°; C13-B14-O15-H27 -178°,3.08